## Reaction enthalpies from bond strengths (calculated, isolated molecules, 298.15 K, bond dissociation enthalpies in kJ/mol, from a machine-learned potential, ±2 kJ/mol)

CC(S)CCC#N + CCl → C + CC(S)(Cl)CCC#N; broken H-C in CC(S)CCC#N 391.0, C-Cl in CCl 349.7; formed H-C in C 438.0, C-Cl in CC(S)(Cl)CCC#N 321.7; ΔH 740.7 - 759.7 = -19.0 kJ/mol